## Reaction energies, computed (isolated molecules, 298.15 K, ±3 kJ/mol)

| reaction | reaction enthalpy (kJ/mol) | ΔG (kJ/mol) | log10 K |
| --- | --- | --- | --- |
| N#CC(O)C=CC(=O)Cc1ccccc1 + ClCl ⇌ N#CC(O)C=CC(=O)Cc1ccc(Cl)cc1 + Cl | -122.0 | -119.0 | 20.9 |
| N#CC(O)C=CC(=O)Cc1ccccc1 + BrBr ⇌ N#CC(O)C(Br)C(Br)C(=O)Cc1ccccc1 | -102.8 | -52.2 | 9.1 |
| N#CC(O)C=CC(=O)Cc1ccccc1 + ClCl ⇌ N#CC(O)(Cl)C=CC(=O)Cc1ccccc1 + Cl | -109.5 | -110.3 | 19.3 |
| N#CC(O)C=CC(=O)Cc1ccccc1 + O ⇌ N#CC(O)CC(O)C(=O)Cc1ccccc1 | -49.1 | -1.1 | 0.2 |
| CN=C(Cc1ccncc1)C(F)F + O[N+](=O)[O-] ⇌ CN=C(Cc1ccncc1[N+](=O)[O-])C(F)F + O | -103.4 | -95.2 | 16.7 |
| CN=C(Cc1ccncc1)C(F)F + ClCl ⇌ FC(F)C(Cc1ccncc1)=NCCl + Cl | -112.2 | -108.9 | 19.1 |
| CN=C(Cc1ccncc1)C(F)F + ClCl ⇌ CN=C(Cc1ccncc1Cl)C(F)F + Cl | -121.1 | -117.4 | 20.6 |
| CN=C(Cc1ccncc1)C(F)F + C ⇌ CN=C(C)Cc1ccncc1 + FCF | 19.6 | 8.8 | -1.5 |
| CC(=O)Oc1cccc(Br)c1 + ClCl ⇌ CC(=O)Oc1ccc(Cl)c(Br)c1 + Cl | -111.8 | -109.4 | 19.2 |
| CC(=O)Oc1cccc(Br)c1 + ClCl ⇌ O=C(CCl)Oc1cccc(Br)c1 + Cl | -94.5 | -90.5 | 15.8 |
| CC(=O)Oc1cccc(Br)c1 + ClCl ⇌ CC(=O)Oc1cc(Br)ccc1Cl + Cl | -117.0 | -114.0 | 20.0 |
| CC(=O)Oc1cccc(Br)c1 + O ⇌ CC(=O)O + Oc1cccc(Br)c1 | -11.0 | -15.9 | 2.8 |
| C=CCOC(=O)OC + Cl ⇌ COC(=O)OCCCCl | -68.9 | -23.3 | 4.1 |
| C=CCOC(=O)OC + [H][H] ⇌ CCCOC(=O)OC | -133.4 | -97.4 | 17.1 |
| C=CCOC(=O)OC + C ⇌ C=CC + COC(=O)OC | 14.9 | 8.1 | -1.4 |
| C=CCOC(=O)OC + ClCl ⇌ C=CCOC(=O)OCCl + Cl | -118.1 | -115.0 | 20.1 |
| C#Cc1cc(N)on1 + ClCl ⇌ C#Cc1noc(N)c1Cl + Cl | -105.1 | -103.6 | 18.2 |
| C#Cc1cc(N)on1 + O[N+](=O)[O-] ⇌ C#Cc1noc(N)c1[N+](=O)[O-] + O | -122.7 | -117.1 | 20.5 |
| C#Cc1cc(N)on1 + [H][H] ⇌ C=Cc1cc(N)on1 | -186.9 | -149.8 | 26.2 |
| CC(Br)c1ccc(Cl)cc1 ⇌ C=Cc1ccc(Cl)cc1 + Br | 67.4 | 22.0 | -3.9 |
| CC(Br)c1ccc(Cl)cc1 + O[N+](=O)[O-] ⇌ CC(Br)c1ccc(Cl)cc1[N+](=O)[O-] + O | -107.0 | -99.7 | 17.5 |
| CC(Br)c1ccc(Cl)cc1 + O[N+](=O)[O-] ⇌ CC(Br)c1ccc(Cl)c([N+](=O)[O-])c1 + O | -96.0 | -89.5 | 15.7 |
| CC(Br)c1ccc(Cl)cc1 + N ⇌ CC(N)c1ccc(Cl)cc1 + Br | 16.3 | 18.6 | -3.3 |
| COCCC(C#N)CCl + O ⇌ COCCC(C#N)CO + Cl | 12.8 | 17.9 | -3.1 |
| COCCC(C#N)CCl + C ⇌ CC(C#N)CCl + CCOC | 14.3 | 4.9 | -0.9 |
| COCCC(C#N)CCl + ClCl ⇌ COC(Cl)CC(C#N)CCl + Cl | -141.0 | -137.7 | 24.1 |
| COCCC(C#N)CCl + O ⇌ COCCC(CCl)C(N)=O | -81.0 | -33.9 | 5.9 |
| CC(C)CCC(C)c1ccccc1 + ClCl ⇌ CC(C)CCC(CCl)c1ccccc1 + Cl | -121.5 | -118.0 | 20.7 |
| CC(C)CCC(C)c1ccccc1 + ClCl ⇌ CC(C)CC(Cl)C(C)c1ccccc1 + Cl | -130.2 | -125.8 | 22.0 |
| CC(C)CCC(C)c1ccccc1 + C ⇌ CCC + CCCC(C)c1ccccc1 | 17.5 | 7.9 | -1.4 |
| CC(C)CCC(C)c1ccccc1 + ClCl ⇌ CC(C)CCC(C)c1ccc(Cl)cc1 + Cl | -123.7 | -120.0 | 21.0 |